# Geometry and vibrations of CC(C)(C)n1cccc1, C8H13N, computed (gas phase, Å, at the energy minimum)

Vibrational wavenumbers, cm⁻¹: 34, 123, 230, 245, 275, 327, 333, 344, 366, 444, 476, 594, 624, 645, 695, 730, 835, 836, 880, 887, 938, 951, 967, 969, 1052, 1060, 1074, 1097, 1114, 1210, 1254, 1270, 1306, 1317, 1391, 1405, 1412, 1433, 1437, 1484, 1490, 1496, 1507, 1512, 1528, 1529, 1555, 3040, 3041, 3046, 3119, 3122, 3125, 3129, 3130, 3130, 3246, 3258, 3272, 3293
Zero-point energy: 122.4 kcal/mol
Entropy at 298.15 K (vibrations below 60 cm^-1 counted as 60): 383.8 J/(mol K)
Rotational constants (GHz): 3.088, 1.266, 1.117

22
CC(C)(C)n1cccc1 C8H13N
N 0.54 -0.06 0.31
H 2.58 -0.26 2.86
H 0.09 1.24 -2.02
C -1.87 0.23 0.63
H -0.21 -1.29 -1.98
H -0.05 0.04 2.37
C -0.99 -1.17 -1.23
C 1.75 -0.21 -0.32
C 2.11 -0.22 1.89
C -0.75 0.08 -0.38
H -1.73 1.12 1.24
H 3.79 -0.44 0.43
H -2.81 0.34 0.09
C 2.74 -0.31 0.63
H -0.50 2.21 -0.67
H -1.00 -2.05 -0.60
C 0.76 -0.06 1.67
H -1.95 -1.09 -1.74
H -1.94 -0.64 1.28
H 1.81 -0.24 -1.39
C -0.69 1.32 -1.27
H -1.64 1.45 -1.79